Relaxed molecules, calculated positions (Å). Atoms in the order of the SMILES, hydrogens last

**C=CC(=C=O)C[Si](C)(C)C**

{"atoms": ["C", "C", "C", "C", "O", "C", "Si", "C", "C", "C", "H", "H", "H", "H", "H", "H", "H", "H", "H", "H", "H", "H", "H", "H"],
 "positions": [[3.609, 0.908, 0.019], [3.012, -0.072, -0.672], [1.581, -0.354, -0.616], [1.123, -1.353, -1.352], [0.714, -2.231, -1.999], [0.644, 0.456, 0.248], [-1.192, 0.031, 0.268], [-2.0, 1.241, 1.437], [-1.437, -1.715, 0.885], [-1.911, 0.219, -1.445], [4.672, 1.068, -0.067], [3.053, 1.563, 0.675], [3.612, -0.702, -1.318], [0.732, 1.509, -0.046], [1.002, 0.406, 1.283], [-1.866, 2.269, 1.099], [-3.072, 1.054, 1.514], [-1.577, 1.16, 2.44], [-0.981, -1.853, 1.866], [-1.006, -2.452, 0.207], [-2.502, -1.939, 0.979], [-2.992, 0.07, -1.423], [-1.494, -0.502, -2.148], [-1.722, 1.219, -1.838]]}

**CC/C(Cc1ccc(OC)cc1)=N/O**

{"atoms": ["C", "C", "C", "C", "C", "C", "C", "C", "O", "C", "C", "C", "N", "O", "H", "H", "H", "H", "H", "H", "H", "H", "H", "H", "H", "H", "H", "H", "H"],
 "positions": [[0.585, -0.279, -3.911], [-0.232, 0.44, -2.851], [-1.108, -0.442, -2.01], [-1.837, 0.203, -0.861], [-0.915, 0.409, 0.319], [-0.373, -0.683, 0.99], [0.492, -0.515, 2.068], [0.827, 0.77, 2.487], [1.663, 1.048, 3.525], [2.231, -0.056, 4.198], [0.293, 1.874, 1.823], [-0.566, 1.688, 0.752], [-1.155, -1.684, -2.305], [-1.99, -2.407, -1.423], [1.184, 0.437, -4.471], [-0.06, -0.812, -4.606], [1.25, -1.01, -3.457], [-0.874, 1.197, -3.313], [0.425, 0.986, -2.169], [-2.21, 1.172, -1.194], [-2.689, -0.411, -0.579], [-0.629, -1.683, 0.664], [0.888, -1.386, 2.566], [2.873, 0.36, 4.967], [2.827, -0.669, 3.52], [1.462, -0.676, 4.663], [0.564, 2.863, 2.163], [-0.975, 2.554, 0.246], [-1.95, -3.288, -1.801]]}

**C#C/C=C/C=N/P(C)C**

{"atoms": ["C", "C", "C", "C", "C", "N", "P", "C", "C", "H", "H", "H", "H", "H", "H", "H", "H", "H", "H"],
 "positions": [[-1.489, -4.635, -2.31], [-0.991, -3.551, -2.12], [-0.394, -2.276, -1.929], [-0.495, -1.569, -0.789], [0.14, -0.267, -0.656], [0.047, 0.409, 0.425], [0.859, 1.955, 0.445], [1.734, 1.734, 2.037], [-0.553, 2.949, 1.047], [-1.927, -5.589, -2.467], [0.167, -1.867, -2.76], [-1.047, -1.944, 0.062], [0.697, 0.095, -1.529], [1.054, 1.361, 2.803], [2.15, 2.691, 2.349], [2.554, 1.03, 1.909], [-1.281, 3.076, 0.247], [-1.034, 2.465, 1.897], [-0.194, 3.936, 1.341]]}

**O=C(CO)OC(=O)CCl**

{"atoms": ["O", "C", "C", "O", "O", "C", "O", "C", "Cl", "H", "H", "H", "H", "H"],
 "positions": [[1.198, -0.125, -0.758], [0.17, 0.467, -0.585], [-0.751, 0.91, -1.685], [-0.194, 0.654, -2.941], [-0.301, 0.844, 0.633], [0.208, 0.254, 1.783], [0.393, 0.925, 2.745], [0.419, -1.242, 1.761], [-0.881, -2.099, 0.913], [-0.948, 1.976, -1.565], [-1.697, 0.379, -1.546], [0.587, 0.108, -2.8], [0.443, -1.579, 2.79], [1.355, -1.47, 1.258]]}

**CP(C)[C@H](Cl)CCC#N**

{"atoms": ["C", "P", "C", "C", "Cl", "C", "C", "C", "N", "H", "H", "H", "H", "H", "H", "H", "H", "H", "H", "H"],
 "positions": [[-1.241, 1.134, -2.184], [-1.315, -0.163, -0.897], [-0.544, -1.557, -1.802], [0.079, 0.379, 0.197], [1.648, 0.653, -0.657], [0.296, -0.595, 1.344], [1.286, -0.096, 2.399], [0.846, 1.169, 2.986], [0.463, 2.172, 3.416], [-1.526, 2.093, -1.753], [-0.249, 1.215, -2.628], [-1.965, 0.888, -2.961], [-0.389, -2.401, -1.131], [0.405, -1.276, -2.258], [-1.236, -1.877, -2.579], [-0.199, 1.357, 0.591], [-0.673, -0.777, 1.813], [0.661, -1.546, 0.954], [1.387, -0.831, 3.197], [2.269, 0.055, 1.955]]}

**N#CC[C@](N)(O)c1ccc([N+](=O)[O-])cc1**

{"atoms": ["N", "C", "C", "C", "N", "O", "C", "C", "C", "C", "N", "O", "O", "C", "C", "H", "H", "H", "H", "H", "H", "H", "H", "H"],
 "positions": [[-1.438, -1.292, -4.425], [-1.439, -1.095, -3.285], [-1.308, -0.813, -1.857], [0.096, -0.238, -1.566], [0.235, 1.004, -2.279], [1.077, -1.211, -1.893], [0.213, 0.011, -0.073], [-0.374, 1.151, 0.479], [-0.317, 1.381, 1.846], [0.333, 0.454, 2.645], [0.403, 0.692, 4.093], [-0.116, 1.71, 4.524], [0.976, -0.144, 4.776], [0.923, -0.686, 2.125], [0.857, -0.906, 0.755], [-2.072, -0.101, -1.554], [-1.436, -1.736, -1.296], [0.094, 0.873, -3.273], [1.161, 1.383, -2.136], [1.013, -1.395, -2.836], [-0.861, 1.863, -0.171], [-0.759, 2.257, 2.293], [1.422, -1.378, 2.786], [1.316, -1.782, 0.325]]}